Calculated bond dissociation enthalpy by substituent (isolated molecules, 298.15 K, from a machine-learned potential, ±2 kJ/mol):

substituent: molecule; product; bond dissociation enthalpy (kJ/mol)
- cyclopropyl: CC(=O)OCC(=O)OCC1CC1; CC(=O)O[CH]C(=O)OCC1CC1 + [H]; 390.0
- methylsulfonyl: CC(=O)OCC(=O)OCS(C)(=O)=O; CC(=O)O[CH]C(=O)OCS(C)(=O)=O + [H]; 397.0
- isopropyl: CC(=O)OCC(=O)OCC(C)C; CC(=O)O[CH]C(=O)OCC(C)C + [H]; 390.0
- fluoro: CC(=O)OCC(=O)OCF; CC(=O)O[CH]C(=O)OCF + [H]; 388.4
- aminomethyl: CC(=O)OCC(=O)OCCN; CC(=O)O[CH]C(=O)OCCN + [H]; 393.3